## Calculated tautomeric equilibria (gas phase, 298.15 K, ±0.6 kcal/mol)

tautomer A: tautomer B, ΔH (A to B) (kcal/mol), ΔG (A to B) (kcal/mol)
CN(Cc1ccccc1)C(O)=CC1CC1: CN(Cc1ccccc1)C(=O)CC1CC1, -21.1, -21.9
CN(Cc1ccccc1)C(O)=CCN: CN(Cc1ccccc1)C(=O)CCN, -19.3, -20.5
CN(Cc1ccccc1)C(O)=CCO: CN(Cc1ccccc1)C(=O)CCO, -23.3, -24.0
CN(Cc1ccccc1)C(O)=CF: CN(Cc1ccccc1)C(=O)CF, -23.2, -24.1
CN(Cc1ccccc1)C(O)C=O: CN(Cc1ccccc1)C(=O)CO, -17.9, -18.2
CN(Cc1ccccc1)C(O)=CO: CN(Cc1ccccc1)C(=O)CO, -25.8, -26.1
CN(Cc1ccccc1)C(O)=CS(C)(=O)=O: CN(Cc1ccccc1)C(=O)CS(C)(=O)=O, -13.3, -13.9
CN(Cc1ccco1)C(O)=CCCO: CN(Cc1ccco1)C(=O)CCCO, -21.9, -22.0
CN(Cc1ccco1)C(O)=CS: CN(Cc1ccco1)C(=O)CS, -18.4, -18.6
CN(Cc1ccco1)C(O)C=S: CN(Cc1ccco1)C(=O)CS, -26.3, -27.8